Electron affinities of radicals (computed, gas phase, 298.15 K, machine-learned potential, ±0.02 eV)

radical	anion	electron affinity (eV)
[NH]c1cccc(NCc2ccccc2)c1	[NH-]c1cccc(NCc2ccccc2)c1	1.615
Nc1cccc([N]Cc2ccccc2)c1	Nc1cccc([N-]Cc2ccccc2)c1	1.812
N#C[CH]N=CCC#N	N#C[CH-]N=CCC#N	2.286
[CH2]C(=O)OC(Br)CO	[CH2-]C(=O)OC(Br)CO	2.581
Cc1ccc2ccc([O])cc2n1	Cc1ccc2ccc([O-])cc2n1	2.581
CC(=O)OC(Br)C[O]	CC(=O)OC(Br)C[O-]	2.623
N#C[CH]C=NCC#N	N#C[CH-]C=NCC#N	3.009